Reaction thermochemistry, computed (gas phase, 298.15 K, from a machine-learned potential, ±3 kJ/mol):

reaction,ΔH (kJ/mol)
CSN1CCC(C2CC2)C1 + [H][H] (hydrogen) = CSN1CCC(C(C)C)C1,-161.6